# Isomers (calculated, isolated molecules, 298.15 K, ±1.3 kJ/mol)

## C5H10OS

{"isomer": "C[S@@](=O)CC1CC1", "delta_h_relative_to_the_lowest_isomer_listed_kj_per_mol": 126}
{"isomer": "C=C(C)C[S@@](C)=O", "delta_h_relative_to_the_lowest_isomer_listed_kj_per_mol": 86}
{"isomer": "CSC1(CO)CC1", "delta_h_relative_to_the_lowest_isomer_listed_kj_per_mol": 70}
{"isomer": "C/C=C(\\O)CSC", "delta_h_relative_to_the_lowest_isomer_listed_kj_per_mol": 13}
{"isomer": "CS/C=C\\CCO", "delta_h_relative_to_the_lowest_isomer_listed_kj_per_mol": 50}
{"isomer": "C=C(C)COCS", "delta_h_relative_to_the_lowest_isomer_listed_kj_per_mol": 71}
{"isomer": "C[C@@H]1CO[C@H](S)C1", "delta_h_relative_to_the_lowest_isomer_listed_kj_per_mol": 0}
{"isomer": "C=C[C@@H](C)[S@@](C)=O", "delta_h_relative_to_the_lowest_isomer_listed_kj_per_mol": 92}

## C14H21FN2O3

{"isomer": "CO[C@@]1(CO)CC[C@@H](CCCc2cccnn2)[C@@H](F)O1", "delta_h_relative_to_the_lowest_isomer_listed_kj_per_mol": 0}
{"isomer": "CO[C@@]1(CO)CC[C@H](CCCc2cccnn2)[C@@H](F)O1", "delta_h_relative_to_the_lowest_isomer_listed_kj_per_mol": 4}
{"isomer": "CO[C@@]1(CO)CC[C@@H](CCCc2cccnn2)[C@H](F)O1", "delta_h_relative_to_the_lowest_isomer_listed_kj_per_mol": 4}
{"isomer": "CO[C@@]1(CO)CC[C@H](CCCc2cccnn2)[C@H](F)O1", "delta_h_relative_to_the_lowest_isomer_listed_kj_per_mol": 7}

## C13H17N3O2

{"isomer": "O=C(Oc1cncnc1)[C@@H]1CC[C@H]2CNC[C@H]2C1", "delta_h_relative_to_the_lowest_isomer_listed_kj_per_mol": 0}
{"isomer": "O=C(Oc1cncnc1)[C@@H]1CC[C@@H]2CNC[C@H]2C1", "delta_h_relative_to_the_lowest_isomer_listed_kj_per_mol": 3}
{"isomer": "O=C(Oc1cncnc1)[C@@H]1CC[C@@H]2CNC[C@@H]2C1", "delta_h_relative_to_the_lowest_isomer_listed_kj_per_mol": 0}
{"isomer": "O=C(Oc1cncnc1)[C@@H]1CC[C@H]2CNC[C@@H]2C1", "delta_h_relative_to_the_lowest_isomer_listed_kj_per_mol": 1}